## Computed enthalpies of isomers (gas phase, 298.15 K)

### C14H12ClNO3 (±1.2 kJ/mol)

isomer: ΔH relative to the lowest isomer listed (kJ/mol)
CCc1cc(Cl)c2ccc(C(=O)O/C=N\O)cc2c1: 0
CCc1cc(Cl)c2ccc(C(=O)O/C=N/O)cc2c1: 7

### C12H15BrClFN3O2P (±1.3 kJ/mol)

C#C[C@@H](O)[P@@](C)[C@@]1(O[C@@H](Br)c2nc[nH]n2)CC[C@@H](Cl)[C@@H]1F: 0
C#C[C@@H](O)[P@@](C)[C@@]1(O[C@H](Br)c2nc[nH]n2)CC[C@H](Cl)[C@@H]1F: 2
C#C[C@@H](O)[P@@](C)[C@@]1(O[C@H](Br)c2nc[nH]n2)CC[C@@H](Cl)[C@H]1F: 5
C#C[C@@H](O)[P@@](C)[C@@]1(O[C@H](Br)c2nc[nH]n2)CC[C@H](Cl)[C@H]1F: 6

### C9H11NO3 (±1 kJ/mol)

CCOc1cccc(O)c1/C=N/O: 0
CCOc1cccc(O)c1/C=N\O: 19

### C10H14N4OS (±3 kJ/mol)

C[C@@H](CCCc1c[nH]cn1)c1nnc(O)s1: 0
CC(=O)N(CN)[C@@H]1C[C@H]1Sc1cnccn1: 60
O=C(N[C@@H]1CCCSCC1)c1ccnnn1: 95

### C9H11NO (±2 kJ/mol)

CCc1ccnc(C(C)=O)c1: 0
CCc1cc(C(C)=O)ccn1: 6

### C12H17N3O5S2 (±1.3 kJ/mol)

C#C[C@@]1(SCc2ocnc2N)COC[C@]1(CCO)S(N)(=O)=O: 0
C#C[C@@]1(SCc2ocnc2N)COC[C@@]1(CCO)S(N)(=O)=O: 5

### C7H10O2S (±1.9 kJ/mol)

CC(=O)C/C=C/C(=O)CS: 0
C=CC/C=C/C(=O)OCS: 28
C=CCOC(=O)/C=C/SC: 33
O=C(/C=C\C1CC1)OCS: 50
C[S@@](=O)/C=C/C=C/C=C\O: 149

### C17H28N4O3 (±1.4 kJ/mol)

CO[C@@H]1N(C#N)[C@@]1(/C=N/O)CO[C@@H]1NC[C@H]2[C@@H]1CC[C@@H]2C(C)(C)C: 0
CO[C@@H]1N(C#N)[C@]1(/C=N/O)CO[C@@H]1NC[C@@H]2[C@H]1CC[C@H]2C(C)(C)C: 11
CO[C@@H]1N(C#N)[C@]1(/C=N/O)CO[C@H]1NC[C@@H]2[C@@H]1CC[C@H]2C(C)(C)C: 36
CO[C@@H]1N(C#N)[C@@]1(/C=N/O)CO[C@H]1NC[C@@H]2[C@@H]1CC[C@@H]2C(C)(C)C: 58